## Vibrations of C#C[C@@H]1O[C@@H]1B(O)O, C4H5BO3, computed (isolated molecules, harmonic)

Harmonic vibrations (cm^-1): 58, 98, 172, 222, 237, 375, 463, 515, 559, 581, 638, 646, 680, 682, 762, 837, 912, 952, 1026, 1054, 1090, 1141, 1256, 1298, 1405, 1440, 1483, 2182, 3140, 3158, 3463, 3816, 3856
Zero-point energy: 57.5 kcal/mol
Entropy at 298.15 K (vibrations below 60 cm^-1 counted as 60): 369.9 J/(mol K)
Rotational constants (GHz): 3.009, 1.629, 1.360